**Tautomers (calculated, isolated molecules, 298.15 K, machine-learned potential, ±0.5 kcal/mol)**

tautomer A: tautomer B, ΔH (A to B) (kcal/mol), ΔG (A to B) (kcal/mol), B at equilibrium (%)
C=CN1CC(C(N)=O)CC1=O: C=CN1CC(C(=N)O)C=C1O, 36.9, 37.2, <1
C=CN1CC(C(N)=O)CC1=O: C=CN1CC(=C(N)O)C=C1O, 45.5, 45.1, <1
C=CN1CC(C(N)=O)CC1=O: C=CN1CC(C(=N)O)CC1=O, 12.0, 12.5, <1
C=CN1CC(C(N)=O)CC1=O: C=CN1CC(=C(N)O)CC1=O, 21.8, 21.9, <1
C=CN1CC(C)CC1=O: C=CN1CC(C)C=C1O, 27.2, 26.9, <1